Conformers of OCC[C@@H]1C[C@@H]1/C=C/c1ccc(Cl)cc1, calculated (gas phase, atoms numbered as in the SMILES, hydrogens last, ±0.4 kJ/mol):

conformer: shape | relative energy (kJ/mol)
1: H16-O1-C2-C3 55°; O1-C2-C3-C4 -74°; C2-C3-C4-C5 154°; C5-C6-C7-C8 147°; C7-C8-C9-C10 154° | 0.0
2: H16-O1-C2-C3 178°; O1-C2-C3-C4 180°; C2-C3-C4-C5 149°; C5-C6-C7-C8 148°; C7-C8-C9-C10 178° | 3.8
3: H16-O1-C2-C3 178°; O1-C2-C3-C4 -67°; C2-C3-C4-C5 163°; C5-C6-C7-C8 23°; C7-C8-C9-C10 24° | 6.7
4: H16-O1-C2-C3 -53°; O1-C2-C3-C4 63°; C2-C3-C4-C5 -88°; C5-C6-C7-C8 19°; C7-C8-C9-C10 13° | 6.8
5: H16-O1-C2-C3 -54°; O1-C2-C3-C4 64°; C2-C3-C4-C5 -87°; C5-C6-C7-C8 18°; C7-C8-C9-C10 -173° | 6.9